**Proton affinities, calculated (gas phase, 298.15 K, from a machine-learned potential, ±0.5 kcal/mol)**

OCCC(Cl)CCCc1ccccc1

ion formed: atom | proton affinity (kcal/mol)
[OH2+]CCC(Cl)CCCc1ccccc1: O | 204.1

COCOC(=O)C(N)C(=O)O

COCOC(=O)C([NH3+])C(=O)O: N | 216.4
COCOC(=[OH+])C(N)C(=O)O: O | 205.3
COCOC(=O)C(N)C(O)=[OH+]: O | 204.2
C[OH+]COC(=O)C(N)C(=O)O: O | 194.0

CSC(B(O)OCOC=NO)c1nc(NC(C)=O)c(Cl)s1

CSC(B(O)OCOC=NO)c1[nH+]c(NC(C)=O)c(Cl)s1: N | 220.5
CSC(B(O)OCOC=NO)c1nc(NC(C)=[OH+])c(Cl)s1: O | 218.1
CSC(B(O)OCOC=[NH+]O)c1nc(NC(C)=O)c(Cl)s1: N | 214.7
C[SH+]C(B(O)OCOC=NO)c1nc(NC(C)=O)c(Cl)s1: S | 212.4
CSC(B(O)[OH+]COC=NO)c1nc(NC(C)=O)c(Cl)s1: O | 204.5
CSC(B(O)OCOC=N[OH2+])c1nc(NC(C)=O)c(Cl)s1: O | 195.1
CSC(B(O)OC[OH+]C=NO)c1nc(NC(C)=O)c(Cl)s1: O | 194.7

CC(CF)OC(=O)CC(=O)O

CC(CF)OC(=[OH+])CC(=O)O: O | 208.3

NC(=O)C1CCCC(F)N1

NC(=O)C1CCCC(F)[NH2+]1: N | 218.3
NC(=[OH+])C1CCCC(F)N1: O | 213.7